## Geometry, computed (gas phase, Å, at the energy minimum)

### Nc1nccc(O[C@@]2(N)CCC[C@@H](CCO)[C@@H]3CCCC[C@H]3C2)n1, C18H30N4O2

Rotational constants (GHz): 0.424, 0.119, 0.103

54
Nc1nccc(O[C@@]2(N)CCC[C@@H](CCO)[C@@H]3CCCC[C@H]3C2)n1
H 3.6178 -1.9888 0.7672
O -1.9746 -0.1510 1.6819
N -3.9561 1.9298 4.5620
H 1.0711 -1.1128 1.1827
H -0.6123 -1.8454 -4.8404
H -0.8220 -2.4522 -2.4551
H 4.0275 0.4262 0.2952
H -1.9740 -1.3329 -0.6336
C -0.8353 -1.3950 -2.7446
C 1.9856 -0.7810 -2.8258
H -0.8847 2.3299 1.1283
C -1.5104 0.4368 0.4003
C 3.5797 -0.2185 -0.4644
H 1.8742 -1.4704 -4.8598
C 1.5821 -0.1633 1.0383
H -0.0429 1.7809 -0.2964
H -3.3052 4.2584 2.5106
C -1.0555 -0.8122 -0.3495
H -0.5504 -1.4799 0.3407
N -2.8808 1.8509 2.4209
H 1.8899 1.0299 -0.7266
N -3.8492 3.7806 3.2043
C 1.2975 -0.8912 -1.4562
C -3.5429 2.4665 3.4183
H 1.3886 1.8588 1.6994
H 1.3650 -1.9372 -1.1249
H -0.3020 0.4830 -1.9017
C -3.6797 0.6256 4.7048
H 1.4057 -2.6706 -3.6671
C 2.0545 -0.0111 -0.4255
C -0.2099 -0.5696 -1.6117
C -0.1293 -1.2327 -4.0777
O 5.4343 -1.7495 -0.0534
H -3.2920 0.4063 -0.5585
H -2.9393 1.8394 0.1671
N -2.5512 1.0620 -0.3494
H -0.2056 -0.1917 -4.4057
H 1.9876 0.2741 -3.1249
C -3.0176 -0.1212 3.7596
C 1.3322 -1.6087 -3.9228
C 0.7307 0.9967 1.5608
H -4.0098 0.1725 5.6307
C -2.6233 0.5639 2.5999
H 3.6607 -2.3244 -0.9588
C -0.4166 1.4579 0.6747
H 3.9948 0.1026 -1.4220
H 0.3487 0.7418 2.5516
H 5.8296 -1.4493 -0.8738
H -4.1144 4.3008 4.0204
H -2.7990 -1.1687 3.8858
C 4.0225 -1.6433 -0.1830
H 3.0290 -1.0810 -2.7426
H -1.8850 -1.1065 -2.8323
H 2.4622 -0.2152 1.6826

### Nc1nccc(O[C@@]2(N)CCC[C@@H](CCO)[C@H]3CCCC[C@@H]3C2)n1, C18H30N4O2

Rotational constants (GHz): 0.375, 0.139, 0.119

54
Nc1nccc(O[C@@]2(N)CCC[C@@H](CCO)[C@H]3CCCC[C@@H]3C2)n1
H 3.1597 1.6089 1.0841
H 1.4203 2.8814 -0.0647
C 2.1157 -2.8569 0.6842
H 1.5925 0.1954 -1.8399
H 0.2471 -0.5714 -2.6494
H 2.7952 1.0072 -0.4945
C -0.0062 -3.7666 -0.2882
C 0.2514 -2.6580 -1.3175
N -0.0571 2.0453 -2.2981
N -3.9515 4.3819 -1.2898
C 1.1636 2.0016 0.5279
C 2.1088 0.4283 3.5190
H 1.4559 0.4094 4.3962
H -0.2041 -1.1330 0.0835
H 2.2232 1.4682 3.2188
H 2.6537 -3.4948 -0.0214
C 0.7825 -3.5229 1.0030
C -0.2056 1.5024 0.0680
H 0.4638 -0.0615 2.2543
H -0.9082 2.3284 0.1718
C 2.3921 1.0772 0.5161
H 1.4246 -1.4327 2.7541
H -4.8191 4.8185 -1.0389
C -2.7862 1.0914 -1.4780
H 2.6988 -1.3475 -0.7152
C -3.9741 3.0178 -1.3520
N -2.7723 2.4119 -1.3670
H -0.7648 2.7630 -2.2192
H 0.2037 -2.8824 1.6709
H -0.5683 0.7102 0.7199
H 0.2727 -4.7317 -0.7145
C 2.2970 -0.3476 1.1008
H 2.7443 -2.7967 1.5750
H 1.0176 2.3625 1.5492
C 1.9419 -1.4456 0.0721
H -3.1066 4.8033 -0.9523
H 1.0868 -2.9311 -1.9700
C 0.5843 -1.3226 -0.6494
H -0.6194 -2.5331 -1.9626
H -3.9729 -0.7080 -1.6713
H -0.0490 1.6939 -3.2460
O -1.6610 0.3818 -1.5094
C -3.9833 0.3654 -1.5794
C 1.4913 -0.4002 2.4011
C -5.1420 1.1037 -1.5417
H 3.3533 -0.8980 4.2089
H -6.1064 0.6164 -1.6032
H 0.9397 -4.4627 1.5336
C -0.3099 1.0000 -1.3648
N -5.1688 2.4393 -1.4247
C 0.5869 -0.1865 -1.6844
H -1.0722 -3.8207 -0.0619
H 3.3226 -0.5976 1.3912
O 3.4180 -0.0047 3.8657

### Nc1ncccc1C(=O)N[C@@H]1CC[C@@H]2CC[C@@H]21, C13H17N3O

Rotational constants (GHz): 1.149, 0.237, 0.223

34
Nc1ncccc1C(=O)N[C@@H]1CC[C@@H]2CC[C@@H]21
N -1.9828 -2.8026 -3.2748
N -3.0246 -2.1627 -1.3401
O -2.1714 0.1771 -0.2573
H -3.2444 -1.3996 -0.7207
N 0.0392 0.5414 -0.4849
C 1.4527 2.1103 0.7856
C 1.4511 2.6353 2.2212
H 2.2614 1.3843 0.6513
C -1.0080 -2.6562 -4.1682
C 0.8546 -0.5453 2.2472
H -0.6915 2.1353 0.5910
C -1.1247 -0.0415 -0.8634
H -1.1027 0.5317 2.2754
H 0.8294 3.5309 2.2779
C 0.8177 1.5050 3.0334
H 2.4467 2.8978 2.5791
H 0.3250 1.8607 3.9350
H 0.7218 -1.5858 -4.8698
H 1.7181 -0.1245 4.2563
H 1.3736 -0.8929 1.3534
H 2.7574 0.4145 2.9342
H 0.3428 -1.3962 2.6899
C -0.0561 0.6850 2.0304
C -0.0686 -0.8091 -3.0164
H 0.6562 -0.0088 -2.9419
H 0.8977 0.1926 -0.8707
H 1.5749 2.8889 0.0344
C -2.0245 -1.9587 -2.2336
H -1.0206 -3.3600 -4.9910
C 0.1071 1.3968 0.6816
H -3.7448 -2.7947 -1.6377
C -0.0294 -1.6743 -4.1006
C -1.0549 -0.9399 -2.0469
C 1.7216 0.2651 3.2409

### Nc1ncccc1C(=O)N[C@@H]1CC[C@@H]2CC[C@H]21, C13H17N3O

Rotational constants (GHz): 1.178, 0.218, 0.194

34
Nc1ncccc1C(=O)N[C@@H]1CC[C@@H]2CC[C@H]21
H 2.1782 4.5981 -1.7459
N -0.1355 -0.0444 0.2641
H 0.7062 -0.2962 0.7500
H 1.1102 1.5107 -3.9266
C 2.1781 3.5931 -1.3325
H -0.6535 0.3660 -2.7909
H 0.2984 3.0529 -2.1829
C -0.3382 -2.7731 3.5029
H 0.4788 3.9457 0.0224
O -2.1639 -0.7351 -0.4181
H -1.0072 1.4930 -0.7830
H 3.2011 3.2285 -1.2413
H 2.3265 0.8716 -2.8188
H -3.0677 -2.4494 -0.2798
H 0.2865 -2.7007 4.3794
H -3.5042 -3.9970 0.4042
H 0.6203 -0.6239 -2.1127
C 1.3362 1.3247 -2.8784
C 0.2622 0.4009 -2.2054
H -1.1968 -4.6695 4.0364
C -1.1769 -1.8965 1.4189
H 1.9109 3.4060 0.9348
C 1.1032 1.9267 -0.5955
H 0.2559 -0.8978 2.6653
C -0.3552 -1.7809 2.5339
N -1.9909 -4.0073 2.2729
C -1.1731 -3.8655 3.3113
C -2.0104 -3.0432 1.3398
N -2.8471 -3.2472 0.2941
H 2.0112 1.3318 -0.4230
C -0.0520 0.9709 -0.7653
C -1.2121 -0.8632 0.3503
C 1.3800 3.3348 -0.0109
C 1.2409 2.5352 -1.9696

### Nc1ncccc1NO, C5H7N3O

Rotational constants (GHz): 2.657, 1.551, 0.986

16
Nc1ncccc1NO
O -0.1423 2.2375 1.6891
C 1.1526 0.3204 -1.7352
N -1.0383 -1.7166 1.0813
C 0.8942 -1.0329 -1.8206
C 0.6535 1.0333 -0.6419
H 0.8475 2.0867 -0.5147
H -1.2599 -2.6502 0.7715
C -0.0825 0.3530 0.3032
N 0.1610 -1.7017 -0.9159
H -0.4265 0.3894 2.2660
H 1.7388 0.8147 -2.4949
H -0.9261 2.7916 1.6839
H 1.2732 -1.6206 -2.6453
C -0.3196 -1.0228 0.1113
N -0.6722 0.9402 1.4487
H -1.8533 -1.2220 1.4133

### Nc1nccnc1Cl, C4H4ClN3

Rotational constants (GHz): 3.078, 1.644, 1.072

12
Nc1nccnc1Cl
N -0.9899 -1.5939 -1.0161
C 0.4403 -0.7287 0.7485
C 0.9444 1.4675 0.7907
H -1.7125 -1.3401 -1.6660
Cl 0.5830 -2.3196 1.4224
H 0.0322 2.6473 -0.7543
C -0.3720 -0.5481 -0.3969
C 0.1517 1.6638 -0.3216
N 1.0819 0.2447 1.3312
N -0.5103 0.6648 -0.9172
H -1.1232 -2.4364 -0.4875
H 1.4742 2.2785 1.2666